# Bonds broken and formed (computed, gas phase, 298.15 K, bond dissociation enthalpies in kcal/mol, ±0.6 kcal/mol)

Cc1ccc(-c2cc(=O)[nH]c(=O)[nH]2)cc1 + [H][H] (hydrogen) -> O=c1cc(-c2ccccc2)[nH]c(=O)[nH]1 + C (methane)
Broken: C-C in Cc1ccc(-c2cc(=O)[nH]c(=O)[nH]2)cc1 104.2, H-H in [H][H] (hydrogen) 104.1
Formed: C-H in O=c1cc(-c2ccccc2)[nH]c(=O)[nH]1 113.3, C-H in C (methane) 104.7
ΔH = 208.3 - 218.0 = -9.7 kcal/mol

N#CCc1cc(=O)[nH]c(=O)[nH]1 + Cl (hydrogen chloride) -> O=c1cc(CCl)[nH]c(=O)[nH]1 + C#N (hydrogen cyanide)
Broken: C-C in N#CCc1cc(=O)[nH]c(=O)[nH]1 104.5, Cl-H in Cl (hydrogen chloride) 103.0
Formed: C-Cl in O=c1cc(CCl)[nH]c(=O)[nH]1 70.3, C-H in C#N (hydrogen cyanide) 126.3
ΔH = 207.5 - 196.6 = 10.9 kcal/mol